Enthalpies of homolysis (calculated, gas phase, 298.15 K, machine-learned potential, ±2 kJ/mol)

FC1CC(Cl)CC1F:

| bond | radicals formed | enthalpy of homolysis (kJ/mol) |
| --- | --- | --- |
| C-Cl | FC1C[CH]CC1F + chlorine atom ([Cl]) | 340.9 |
| C-H | FC1C[C](Cl)CC1F + hydrogen atom ([H]) | 396.0 |
| C-H | FC1[CH]C(Cl)CC1F + hydrogen atom ([H]) | 411.7 |
| C-H | F[C]1CC(Cl)CC1F + hydrogen atom ([H]) | 416.8 |
| C-F | fluorine atom ([F]) + FC1[CH]CC(Cl)C1 | 462.4 |

CSc1ncccc1[N+](=O)[O-]:

| bond | radicals formed | enthalpy of homolysis (kJ/mol) |
| --- | --- | --- |
| C-N | CSc1[c]cccn1 + O=[N+][O-] | 294.1 |
| C-S | methyl radical ([CH3]) + O=[N+]([O-])c1cccnc1[S] | 308.8 |
| C-S | C[S] + O=[N+]([O-])c1[c]nccc1 | 354.0 |
| C-H | [CH2]Sc1ncccc1[N+](=O)[O-] + hydrogen atom ([H]) | 399.8 |
| C-H | CSc1n[c]ccc1[N+](=O)[O-] + hydrogen atom ([H]) | 450.2 |
| C-H | CSc1nc[c]cc1[N+](=O)[O-] + hydrogen atom ([H]) | 480.8 |
| C-H | CSc1ncc[c]c1[N+](=O)[O-] + hydrogen atom ([H]) | 480.8 |

COC(CCO)(Cc1ccc(C#N)cc1)OC:

| bond | radicals formed | enthalpy of homolysis (kJ/mol) |
| --- | --- | --- |
| C-C | CO[C](CCO)OC + [CH2]c1ccc(C#N)cc1 | 306.8 |
| C-O | methyl radical ([CH3]) + COC([O])(CCO)Cc1ccc(C#N)cc1 | 343.1 |
| C-C | [CH2]C(Cc1ccc(C#N)cc1)(OC)OC + [CH2]O | 365.2 |
| C-C | CO[C](Cc1ccc(C#N)cc1)OC + [CH2]CO | 365.4 |
| C-O | methoxy radical (C[O]) + CO[C](CCO)Cc1ccc(C#N)cc1 | 369.8 |
| C-H | COC([CH]c1ccc(C#N)cc1)(CCO)OC + hydrogen atom ([H]) | 379.5 |
| C-O | [CH2]CC(Cc1ccc(C#N)cc1)(OC)OC + hydroxyl radical ([OH]) | 390.6 |
| C-H | COC(C[CH]O)(Cc1ccc(C#N)cc1)OC + hydrogen atom ([H]) | 396.2 |
| C-H | [CH2]OC(CCO)(Cc1ccc(C#N)cc1)OC + hydrogen atom ([H]) | 402.4 |
| C-H | COC([CH]CO)(Cc1ccc(C#N)cc1)OC + hydrogen atom ([H]) | 413.2 |
| C-C | [CH2]C(CCO)(OC)OC + N#Cc1cc[c]cc1 | 433.9 |
| O-H | COC(CC[O])(Cc1ccc(C#N)cc1)OC + hydrogen atom ([H]) | 437.8 |
| C-H | COC(CCO)(Cc1[c]cc(C#N)cc1)OC + hydrogen atom ([H]) | 474.2 |
| C-H | COC(CCO)(Cc1c[c]c(C#N)cc1)OC + hydrogen atom ([H]) | 474.8 |
| C-C | COC(CCO)(Cc1cc[c]cc1)OC + [C]#N | 556.2 |

COc1ccc(C=C=CC2CCC2)cc1:

| bond | radicals formed | enthalpy of homolysis (kJ/mol) |
| --- | --- | --- |
| C-O | methyl radical ([CH3]) + [O]c1ccc(C=C=CC2CCC2)cc1 | 255.3 |
| C-C | [CH]=C=Cc1ccc(OC)cc1 + [CH]1CCC1 | 312.0 |
| C-H | COc1ccc(C=C=[C]C2CCC2)cc1 + hydrogen atom ([H]) | 340.6 |
| C-H | COc1ccc([C]=C=CC2CCC2)cc1 + hydrogen atom ([H]) | 357.8 |
| C-H | COc1ccc(C=C=C[C]2CCC2)cc1 + hydrogen atom ([H]) | 363.0 |
| C-C | COc1cc[c]cc1 + [CH]=C=CC1CCC1 | 402.2 |
| C-H | [CH2]Oc1ccc(C=C=CC2CCC2)cc1 + hydrogen atom ([H]) | 407.8 |
| C-H | COc1ccc(C=C=CC2C[CH]C2)cc1 + hydrogen atom ([H]) | 419.4 |
| C-H | COc1ccc(C=C=CC2[CH]CC2)cc1 + hydrogen atom ([H]) | 421.5 |
| C-O | methoxy radical (C[O]) + C(=Cc1cc[c]cc1)=CC1CCC1 | 426.4 |
| C-H | COc1[c]cc(C=C=CC2CCC2)cc1 + hydrogen atom ([H]) | 470.3 |
| C-H | COc1c[c]c(C=C=CC2CCC2)cc1 + hydrogen atom ([H]) | 473.8 |